# Computed deprotonation enthalpies (isolated molecules, 298.15 K, ±0.02 eV)

## C#CC1CC(C2CC2)C(=O)O1

| ion formed | atom | deprotonation enthalpy (eV) |
| --- | --- | --- |
| C#CC1C[C-](C2CC2)C(=O)O1 | C | 15.677 |
| [C-]#CC1CC(C2CC2)C(=O)O1 | C | 15.849 |

## C#CCC(C)OC(=O)Cc1cccs1

| ion formed | atom | deprotonation enthalpy (eV) |
| --- | --- | --- |
| C#CCC(C)OC(=O)[CH-]c1cccs1 | C | 15.031 |
| [C-]#CCC(C)OC(=O)Cc1cccs1 | C | 16.256 |